## Torsional energies (calculated, gas phase, the rest relaxed at each angle, atoms numbered as in the SMILES, hydrogens last, ±0.4 kJ/mol)

### N=C=NCC(F)(F)F

C2-N3-C4-C5 angle (degrees)	energy (kJ/mol)
0	2
15	2
30	2
45	1
60	1
75	0
90	0
105	0
120	1
135	1
150	2
165	2
180	3
195	2
210	2
225	1
240	1
255	0
270	0
285	0
300	1
315	1
330	2
345	2

### CC(C)(C)[C@@H]1CCCC1=O

C1-C2-C5-C6 angle (degrees)	energy (kJ/mol)
0	26
15	25
30	18
45	10
60	2
75	0
90	6
105	17
120	26
135	26
150	19
165	11
180	3
195	0
210	6
225	17
240	26
255	26
270	19
285	10
300	2
315	0
330	6
345	17

### [SiH3]CCCCl

Si1-C2-C3-C4 angle (degrees)	energy (kJ/mol)
0	20
15	17
30	10
45	4
60	2
75	3
90	6
105	10
120	11
135	9
150	5
165	1
180	0
195	1
210	5
225	9
240	11
255	10
270	6
285	3
300	2
315	4
330	10
345	17

### O/C=C/C[SiH3]

C2-C3-C4-Si5 angle (degrees)	energy (kJ/mol)
0	4
15	4
30	6
45	6
60	6
75	4
90	2
105	0
120	0
135	2
150	5
165	9
180	11
195	9
210	5
225	2
240	0
255	0
270	2
285	4
300	6
315	6
330	6
345	4

### CBS

C1-B2-S3-H8 angle (degrees)	energy (kJ/mol)
0	1
15	0
30	8
45	22
60	40
75	58
90	71
105	60
120	42
135	24
150	10
165	1
180	2
195	1
210	10
225	24
240	42
255	60
270	71
285	58
300	40
315	22
330	8
345	0